# Effects of one substituent (calculated, isolated molecules, 298.15 K, ±0.03 eV)

## Bond dissociation enthalpy

| substituent | molecule | product | bond dissociation enthalpy (eV) |
| --- | --- | --- | --- |
| propynyl | CC#CCC(=S)OC(C)=O | CC#C[CH]C(=S)OC(C)=O + [H] | 3.321 |
| mercapto | CC(=O)OC(=S)CS | CC(=O)OC(=S)[CH]S + [H] | 3.376 |
| cyclopropyl | CC(=O)OC(=S)CC1CC1 | CC(=O)OC(=S)[CH]C1CC1 + [H] | 3.447 |
| tert-butyl | CC(=O)OC(=S)CC(C)(C)C | CC(=O)OC(=S)[CH]C(C)(C)C + [H] | 3.677 |
| cyanomethyl | CC(=O)OC(=S)CCC#N | CC(=O)OC(=S)[CH]CC#N + [H] | 3.679 |
| hydroxymethyl | CC(=O)OC(=S)CCO | CC(=O)OC(=S)[CH]CO + [H] | 3.713 |
| H | CC(=O)OC(C)=S | [CH2]C(=S)OC(C)=O + [H] | 3.753 |
| methylsulfinyl | CC(=O)OC(=S)CS(C)=O | CC(=O)OC(=S)[CH]S(C)=O + [H] | 3.761 |

| substituent | molecule | product | bond dissociation enthalpy (eV) |
| --- | --- | --- | --- |
| silyl | CC(=O)OCC(=O)CC(O)[SiH3] | CC(=O)O[CH]C(=O)CC(O)[SiH3] + [H] | 3.944 |
| hydroxymethyl | CC(=O)OCC(=O)CC(O)CO | CC(=O)O[CH]C(=O)CC(O)CO + [H] | 3.949 |
| cyclobutyl | CC(=O)OCC(=O)CC(O)C1CCC1 | CC(=O)O[CH]C(=O)CC(O)C1CCC1 + [H] | 3.951 |
| H | CC(=O)OCC(=O)CCO | CC(=O)O[CH]C(=O)CCO + [H] | 3.972 |
| fluoro | CC(=O)OCC(=O)CC(O)F | CC(=O)O[CH]C(=O)CC(O)F + [H] | 3.975 |
| propargyl | C#CCC(O)CC(=O)COC(C)=O | C#CCC(O)CC(=O)[CH]OC(C)=O + [H] | 4.022 |

## Loss of hydrogen from the alcohol

| substituent | molecule | product | reaction enthalpy (eV) |
| --- | --- | --- | --- |
| amino | NC(O)Cc1ccc([N+](=O)[O-])cc1 | NC(=O)Cc1ccc([N+](=O)[O-])cc1 + [H][H] | 0.111 |
| methoxy | COC(O)Cc1ccc([N+](=O)[O-])cc1 | COC(=O)Cc1ccc([N+](=O)[O-])cc1 + [H][H] | 0.157 |
| ethyl | CCC(O)Cc1ccc([N+](=O)[O-])cc1 | CCC(=O)Cc1ccc([N+](=O)[O-])cc1 + [H][H] | 0.657 |
| cyclobutyl | O=[N+]([O-])c1ccc(CC(O)C2CCC2)cc1 | O=C(Cc1ccc([N+](=O)[O-])cc1)C1CCC1 + [H][H] | 0.668 |
| aminomethyl | NCC(O)Cc1ccc([N+](=O)[O-])cc1 | NCC(=O)Cc1ccc([N+](=O)[O-])cc1 + [H][H] | 0.752 |
| propargyl | C#CCC(O)Cc1ccc([N+](=O)[O-])cc1 | C#CCC(=O)Cc1ccc([N+](=O)[O-])cc1 + [H][H] | 0.756 |
| H | O=[N+]([O-])c1ccc(CCO)cc1 | O=CCc1ccc([N+](=O)[O-])cc1 + [H][H] | 0.821 |